Enthalpies of isomers of C10H16O, computed (isolated molecules, 298.15 K, machine-learned potential, ±0.5 kcal/mol)

| isomer | ΔH relative to the lowest isomer listed (kcal/mol) |
| --- | --- |
| C=C(C)/C=C/[C@H](C=O)C(C)C | 0.0 |
| C=CC[C@H](O)/C=C/C1CCC1 | 22.5 |
| C=CC/C=C/[C@H](O)C1CCC1 | 23.3 |
| CC#C[C@H](O)/C=C/C(C)(C)C | 24.9 |